Heats of reaction (calculated, isolated molecules, 298.15 K, ±3 kJ/mol)

reaction: type; reaction enthalpy (kJ/mol); ΔG (kJ/mol); log10 K
CC(=O)CC(=O)NCC(N)=O + ClCl = NC(=O)CNC(=O)CC(=O)CCl + Cl: chlorination of a saturated carbon; -98; -94; 16.5
CC(=O)CC(=O)NCC(N)=O + CO = COC(C)(O)CC(=O)NCC(N)=O: addition of methanol to the carbonyl group; -38; 21; -3.6
CC(=O)CC(=O)NCC(N)=O + C = CC=O + CCC(=O)NCC(N)=O: exchange of groups with methane; 42; 32; -5.6
CC(=O)CC(=O)NCC(N)=O + ClCl = CC(=O)C(Cl)C(=O)NCC(N)=O + Cl: chlorination of a saturated carbon; -105; -102; 17.8
CC(=O)CC(=O)NCC1CC1 + O = CC(=O)CC(=O)O + NCC1CC1: hydrolysis of the C(=O)-N bond; 38; 31; -5.4
CC(=O)CC(=O)NCC1CC1 + [H][H] = CCCCNC(=O)CC(C)=O: opening of the three-membered ring with hydrogen; -151; -116; 20.4
CC(=O)CC(=O)NCC1CC1 + [H][H] = CC(O)CC(=O)NCC1CC1: hydrogenation of the C=O bond; -68; -28; 4.9
CC(=O)CC(=O)NCC1CC1 + C#N = CC(O)(C#N)CC(=O)NCC1CC1: addition of hydrogen cyanide to the carbonyl group; -57; -6; 1.0
CC(=O)CC(=O)NCCCO + O = CC(O)(O)CC(=O)NCCCO: hydration of the carbonyl group; -30; 21; -3.6
CC(=O)CC(=O)NCCCO = C=CCNC(=O)CC(C)=O + O: loss of water; 58; 6; -1.0
CC(=O)CC(=O)NCCCO + CO = COC(C)(O)CC(=O)NCCCO: addition of methanol to the carbonyl group; -33; 20; -3.5
CC(=O)CC(=O)NCCCO + CN = CN=C(C)CC(=O)NCCCO + O: imine formation with methylamine; -2; 0; -0.0
CC(=O)CC(=O)NCCc1ccccc1 + ClCl = CC(=O)CC(=O)NC(Cl)Cc1ccccc1 + Cl: chlorination of a saturated carbon; -131; -129; 22.6
CC(=O)CC(=O)NCCc1ccccc1 + ClCl = CC(=O)CC(=O)NCCc1cccc(Cl)c1 + Cl: chlorination of the aromatic ring; -120; -120; 21.0
CC(=O)CC(=O)NCCc1ccccc1 + CO = COC(C)(O)CC(=O)NCCc1ccccc1: addition of methanol to the carbonyl group; -44; 12; -2.0
CC(=O)CC(=O)NCCc1ccccc1 + O = CC(=O)CC(=O)O + NCCc1ccccc1: hydrolysis of the C(=O)-N bond; 41; 30; -5.2
CC(=O)CC(=O)NCCl + O = CC(=O)CC(=O)NCO + Cl: exchange of chlorine for hydroxyl; 4; 8; -1.4
CC(=O)CC(=O)NCCl + CO = COC(C)(O)CC(=O)NCCl: addition of methanol to the carbonyl group; -47; 12; -2.0
CC(=O)CC(=O)NCCl + O = CC(O)(O)CC(=O)NCCl: hydration of the carbonyl group; -29; 24; -4.2
CC(=O)CC(=O)NCCl + O = CC(=O)CC(=O)O + NCCl: hydrolysis of the C(=O)-N bond; 17; 11; -2.0
CC(=O)CC(=O)NCN + [H][H] = CC(O)CC(=O)NCN: hydrogenation of the C=O bond; -60; -22; 3.9
CC(=O)CC(=O)NCN + ClCl = NCNC(=O)CC(=O)CCl + Cl: chlorination of a saturated carbon; -101; -98; 17.2
CC(=O)CC(=O)NCN + C = CC + NCNC(=O)CC=O: exchange of groups with methane; 44; 41; -7.2
CC(=O)CC(=O)NCN + ClCl = CC(=O)C(Cl)C(=O)NCN + Cl: chlorination of a saturated carbon; -105; -102; 17.9